# Calculated interaction energies of C#C[C@@H]1C=N1 and CN, C···N (isolated molecules, molecules kept rigid in the shapes that they have in contact, zero with the same shapes far apart, ±0.4 kJ/mol)

distance (Å)	interaction energy (kJ/mol)
2.65	-12
2.85	-20
3.05	-22
3.25	-21
3.45	-19
3.75	-15
4.05	-11
4.55	-7
5.05	-4
6.05	-2
7.05	-1
9.05	0